Isomers (calculated, gas phase, 298.15 K)

C18H21BN2O3 (±0.015 eV)

| isomer | enthalpy above the lowest of these (eV) |
| --- | --- |
| O=C(Nc1ccc2ccccc2c1)[C@]1(B(O)O)CC[C@H]2NCC[C@@H]21 | 0.753 |
| O=C(Nc1ccc2ccccc2c1)[C@]1(B(O)O)CC[C@@H]2NCC[C@H]21 | 0.533 |
| O=C(Nc1ccc2ccccc2c1)[C@]1(B(O)O)CC[C@H]2NCC[C@H]21 | 0.044 |
| O=C(Nc1ccc2ccccc2c1)[C@]1(B(O)O)CC[C@@H]2NCC[C@@H]21 | 0.000 |

C14H16N4O3 (±0.04 eV)

| isomer | enthalpy above the lowest of these (eV) |
| --- | --- |
| COC(=O)c1ccccc1CN[C@H]1Cc2nonc2CN1 | 2.392 |
| CC(=O)N[C@H]1OCCC[C@@H]1Oc1cc2cncnc2cn1 | 0.000 |